**Vibrations (computed, gas phase, harmonic)**

**O=S(=O)([C@H]1CSC[C@H]2CCC[C@H]2C1)[C@H]1CCC[C@H]1CCO, C16H28O3S2**

Vibrational wavenumbers, cm⁻¹: 24, 32, 42, 54, 73, 95, 129, 132, 143, 154, 167, 189, 199, 222, 241, 261, 267, 271, 283, 297, 322, 344, 354, 360, 406, 441, 466, 488, 511, 526, 557, 576, 592, 622, 645, 713, 739, 766, 775, 797, 819, 836, 848, 858, 863, 872, 902, 909, 929, 933, 946, 960, 962, 970, 1008, 1015, 1030, 1047, 1053, 1066, 1078, 1091, 1092, 1118, 1121, 1144, 1150, 1157, 1162, 1172, 1181, 1201, 1206, 1208, 1222, 1236, 1239, 1253, 1254, 1270, 1283, 1286, 1288, 1294, 1306, 1310, 1320, 1330, 1337, 1342, 1344, 1347, 1351, 1355, 1357, 1364, 1377, 1386, 1391, 1398, 1413, 1454, 1464, 1468, 1487, 1490, 1491, 1493, 1497, 1511, 1513, 1521, 1539, 3018, 3023, 3025, 3028, 3039, 3040, 3041, 3042, 3042, 3044, 3053, 3054, 3058, 3063, 3071, 3081, 3085, 3092, 3092, 3097, 3099, 3100, 3104, 3106, 3114, 3125, 3130, 3860
Zero-point energy: 270.9 kcal/mol
Entropy at 298.15 K (vibrations below 60 cm^-1 counted as 60): 627.2 J/(mol K)
Rotational constants (GHz): 0.504, 0.153, 0.128

**O=S(=O)([C@H]1CSC[C@H]2CCC[C@H]2C1)[C@H]1CCC[C@@H]1CCO, C16H28O3S2**

Vibrational wavenumbers, cm⁻¹: 18, 26, 32, 48, 59, 95, 109, 129, 143, 157, 163, 194, 221, 227, 239, 248, 263, 268, 296, 299, 312, 345, 350, 371, 391, 413, 458, 501, 511, 536, 553, 562, 584, 614, 652, 719, 758, 769, 779, 816, 829, 840, 862, 871, 879, 883, 899, 920, 929, 933, 942, 946, 954, 961, 1012, 1020, 1031, 1034, 1050, 1067, 1070, 1092, 1098, 1111, 1120, 1132, 1143, 1161, 1168, 1172, 1185, 1205, 1206, 1208, 1222, 1237, 1254, 1257, 1264, 1269, 1272, 1292, 1299, 1310, 1311, 1321, 1330, 1332, 1339, 1341, 1346, 1349, 1356, 1360, 1361, 1370, 1382, 1391, 1395, 1404, 1405, 1462, 1463, 1465, 1479, 1492, 1492, 1495, 1497, 1499, 1512, 1514, 1531, 3010, 3018, 3027, 3029, 3032, 3036, 3040, 3041, 3046, 3048, 3050, 3053, 3055, 3058, 3060, 3070, 3084, 3085, 3091, 3096, 3096, 3099, 3102, 3106, 3112, 3116, 3139, 3853
Zero-point energy: 270.9 kcal/mol
Entropy at 298.15 K (vibrations below 60 cm^-1 counted as 60): 630.1 J/(mol K)
Rotational constants (GHz): 0.559, 0.137, 0.125

**O=S(=O)([C@H]1CSC[C@H]2CCC[C@H]2C1)[C@@H]1CCC[C@H]1CCO, C16H28O3S2**

Vibrational wavenumbers, cm⁻¹: 22, 28, 39, 61, 88, 105, 116, 147, 148, 166, 175, 189, 212, 224, 239, 256, 264, 285, 307, 342, 352, 354, 379, 386, 412, 463, 500, 511, 531, 544, 551, 557, 584, 608, 639, 711, 724, 770, 775, 817, 831, 842, 862, 870, 878, 888, 898, 914, 932, 941, 944, 946, 954, 961, 1014, 1028, 1031, 1040, 1049, 1067, 1087, 1094, 1102, 1113, 1120, 1124, 1142, 1146, 1166, 1171, 1183, 1200, 1205, 1209, 1214, 1236, 1253, 1254, 1263, 1272, 1278, 1290, 1292, 1298, 1309, 1318, 1330, 1337, 1341, 1345, 1347, 1356, 1357, 1359, 1360, 1382, 1384, 1395, 1400, 1406, 1411, 1438, 1464, 1468, 1477, 1486, 1492, 1495, 1498, 1498, 1508, 1512, 1514, 2996, 3010, 3017, 3028, 3029, 3032, 3038, 3042, 3044, 3044, 3048, 3052, 3055, 3058, 3059, 3062, 3074, 3086, 3086, 3092, 3097, 3102, 3107, 3109, 3112, 3117, 3135, 3772
Zero-point energy: 271.1 kcal/mol
Entropy at 298.15 K (vibrations below 60 cm^-1 counted as 60): 618.9 J/(mol K)
Rotational constants (GHz): 0.476, 0.149, 0.131

**NC(=O)[C@]12NCCC[C@H]1CCC[C@@H]2/C=N/c1cccc2c[nH]cc12, C19H24N4O**

Vibrational wavenumbers, cm⁻¹: 18, 31, 44, 65, 95, 120, 131, 162, 172, 191, 200, 228, 235, 252, 283, 309, 327, 332, 336, 358, 403, 446, 451, 459, 479, 491, 521, 529, 532, 549, 571, 580, 581, 613, 632, 640, 647, 662, 685, 706, 734, 753, 767, 779, 805, 822, 831, 862, 870, 874, 888, 894, 905, 914, 926, 961, 971, 975, 988, 1028, 1036, 1042, 1051, 1054, 1067, 1088, 1092, 1099, 1125, 1137, 1149, 1157, 1162, 1168, 1185, 1202, 1219, 1237, 1238, 1269, 1275, 1298, 1303, 1307, 1314, 1333, 1361, 1364, 1369, 1374, 1381, 1388, 1390, 1396, 1402, 1410, 1412, 1414, 1461, 1477, 1480, 1491, 1493, 1500, 1500, 1501, 1518, 1524, 1568, 1592, 1635, 1672, 1698, 1742, 2975, 3014, 3026, 3028, 3032, 3034, 3039, 3047, 3064, 3074, 3075, 3082, 3090, 3098, 3101, 3177, 3187, 3202, 3274, 3277, 3499, 3554, 3676, 3676
Zero-point energy: 258.8 kcal/mol
Entropy at 298.15 K (vibrations below 60 cm^-1 counted as 60): 601.3 J/(mol K)
Rotational constants (GHz): 0.491, 0.148, 0.134

**C[C@H](NC(=O)c1ncncn1)[C@H]1CCC[C@H](C#N)S1, C12H15N5OS**

Vibrational wavenumbers, cm⁻¹: 21, 26, 32, 61, 64, 106, 119, 139, 162, 189, 213, 219, 242, 281, 302, 320, 348, 358, 379, 418, 426, 456, 481, 500, 516, 536, 589, 614, 699, 700, 717, 726, 745, 846, 858, 866, 875, 896, 928, 939, 979, 980, 995, 1011, 1044, 1052, 1082, 1115, 1123, 1141, 1154, 1173, 1179, 1184, 1204, 1212, 1245, 1275, 1280, 1284, 1316, 1321, 1334, 1366, 1378, 1390, 1402, 1406, 1424, 1424, 1460, 1475, 1485, 1500, 1500, 1503, 1559, 1588, 1612, 1767, 2282, 3012, 3033, 3039, 3042, 3045, 3079, 3087, 3088, 3093, 3100, 3119, 3141, 3196, 3199, 3596
Zero-point energy: 170.1 kcal/mol
Entropy at 298.15 K (vibrations below 60 cm^-1 counted as 60): 570.5 J/(mol K)
Rotational constants (GHz): 0.751, 0.158, 0.156